Enthalpies of homolysis, calculated (gas phase, 298.15 K, machine-learned potential, ±0.6 kcal/mol)

**CCC1NC1[Si](C)(C)C**

{"bond": "C-H", "radicals_formed": "CC[C]1NC1[Si](C)(C)C + hydrogen atom ([H])", "enthalpy_of_homolysis_kcal_per_mol": 102.5}
{"bond": "C-H", "radicals_formed": "[CH2]CC1NC1[Si](C)(C)C + hydrogen atom ([H])", "enthalpy_of_homolysis_kcal_per_mol": 101.4}
{"bond": "C-H", "radicals_formed": "[CH2][Si](C)(C)C1NC1CC + hydrogen atom ([H])", "enthalpy_of_homolysis_kcal_per_mol": 100.9}
{"bond": "C-H", "radicals_formed": "CCC1N[C]1[Si](C)(C)C + hydrogen atom ([H])", "enthalpy_of_homolysis_kcal_per_mol": 97.6}
{"bond": "C-H", "radicals_formed": "C[CH]C1NC1[Si](C)(C)C + hydrogen atom ([H])", "enthalpy_of_homolysis_kcal_per_mol": 96.4}
{"bond": "C-C", "radicals_formed": "ethyl radical ([CH2]C) + C[Si](C)(C)C1[CH]N1", "enthalpy_of_homolysis_kcal_per_mol": 95.5}
{"bond": "C-Si", "radicals_formed": "CCC1[CH]N1 + C[Si](C)C", "enthalpy_of_homolysis_kcal_per_mol": 95.0}
{"bond": "C-Si", "radicals_formed": "CCC1NC1[Si](C)C + methyl radical ([CH3])", "enthalpy_of_homolysis_kcal_per_mol": 92.3}
{"bond": "N-H", "radicals_formed": "CCC1[N]C1[Si](C)(C)C + hydrogen atom ([H])", "enthalpy_of_homolysis_kcal_per_mol": 91.8}
{"bond": "C-C", "radicals_formed": "methyl radical ([CH3]) + [CH2]C1NC1[Si](C)(C)C", "enthalpy_of_homolysis_kcal_per_mol": 86.3}

**O=C=CC=Cc1ccc(F)cc1**

{"bond": "C-F", "radicals_formed": "O=C=CC=Cc1cc[c]cc1 + fluorine atom ([F])", "enthalpy_of_homolysis_kcal_per_mol": 126.6}
{"bond": "C-C", "radicals_formed": "[CH]=CC=C=O + Fc1cc[c]cc1", "enthalpy_of_homolysis_kcal_per_mol": 118.5}
{"bond": "C-H", "radicals_formed": "O=C=CC=Cc1c[c]c(F)cc1 + hydrogen atom ([H])", "enthalpy_of_homolysis_kcal_per_mol": 115.0}
{"bond": "C-H", "radicals_formed": "O=C=CC=Cc1[c]cc(F)cc1 + hydrogen atom ([H])", "enthalpy_of_homolysis_kcal_per_mol": 112.1}
{"bond": "C-C", "radicals_formed": "[CH]=C=O + [CH]=Cc1ccc(F)cc1", "enthalpy_of_homolysis_kcal_per_mol": 107.4}
{"bond": "C-H", "radicals_formed": "O=C=CC=[C]c1ccc(F)cc1 + hydrogen atom ([H])", "enthalpy_of_homolysis_kcal_per_mol": 105.9}
{"bond": "C-H", "radicals_formed": "O=C=C[C]=Cc1ccc(F)cc1 + hydrogen atom ([H])", "enthalpy_of_homolysis_kcal_per_mol": 105.4}
{"bond": "C-H", "radicals_formed": "O=C=[C]C=Cc1ccc(F)cc1 + hydrogen atom ([H])", "enthalpy_of_homolysis_kcal_per_mol": 92.7}

**c1ccc(CCOCc2ccccc2)cc1**

{"bond": "C-H", "radicals_formed": "[c]1ccccc1COCCc1ccccc1 + hydrogen atom ([H])", "enthalpy_of_homolysis_kcal_per_mol": 114.0}
{"bond": "C-H", "radicals_formed": "[c]1ccc(CCOCc2ccccc2)cc1 + hydrogen atom ([H])", "enthalpy_of_homolysis_kcal_per_mol": 112.8}
{"bond": "C-H", "radicals_formed": "[c]1ccc(COCCc2ccccc2)cc1 + hydrogen atom ([H])", "enthalpy_of_homolysis_kcal_per_mol": 112.7}
{"bond": "C-H", "radicals_formed": "[c]1cccc(COCCc2ccccc2)c1 + hydrogen atom ([H])", "enthalpy_of_homolysis_kcal_per_mol": 112.6}
{"bond": "C-H", "radicals_formed": "[c]1cccc(CCOCc2ccccc2)c1 + hydrogen atom ([H])", "enthalpy_of_homolysis_kcal_per_mol": 112.5}
{"bond": "C-H", "radicals_formed": "[c]1ccccc1CCOCc1ccccc1 + hydrogen atom ([H])", "enthalpy_of_homolysis_kcal_per_mol": 112.5}
{"bond": "C-C", "radicals_formed": "phenyl radical ([c]1ccccc1) + [CH2]COCc1ccccc1", "enthalpy_of_homolysis_kcal_per_mol": 105.0}
{"bond": "C-C", "radicals_formed": "[CH2]OCCc1ccccc1 + phenyl radical ([c]1ccccc1)", "enthalpy_of_homolysis_kcal_per_mol": 100.5}
{"bond": "C-H", "radicals_formed": "[CH](Cc1ccccc1)OCc1ccccc1 + hydrogen atom ([H])", "enthalpy_of_homolysis_kcal_per_mol": 96.0}
{"bond": "C-H", "radicals_formed": "[CH](COCc1ccccc1)c1ccccc1 + hydrogen atom ([H])", "enthalpy_of_homolysis_kcal_per_mol": 90.6}
{"bond": "C-O", "radicals_formed": "[CH2]Cc1ccccc1 + [O]Cc1ccccc1", "enthalpy_of_homolysis_kcal_per_mol": 88.2}
{"bond": "C-H", "radicals_formed": "[CH](OCCc1ccccc1)c1ccccc1 + hydrogen atom ([H])", "enthalpy_of_homolysis_kcal_per_mol": 84.3}
{"bond": "C-C", "radicals_formed": "benzyl radical ([CH2]c1ccccc1) + [CH2]OCc1ccccc1", "enthalpy_of_homolysis_kcal_per_mol": 76.7}
{"bond": "C-O", "radicals_formed": "[O]CCc1ccccc1 + benzyl radical ([CH2]c1ccccc1)", "enthalpy_of_homolysis_kcal_per_mol": 74.5}

**C=CCCOCOC**

{"bond": "C-H", "radicals_formed": "[CH]=CCCOCOC + hydrogen atom ([H])", "enthalpy_of_homolysis_kcal_per_mol": 111.5}
{"bond": "C-H", "radicals_formed": "C=[C]CCOCOC + hydrogen atom ([H])", "enthalpy_of_homolysis_kcal_per_mol": 108.1}
{"bond": "C-C", "radicals_formed": "vinyl radical ([CH]=C) + [CH2]COCOC", "enthalpy_of_homolysis_kcal_per_mol": 101.0}
{"bond": "C-H", "radicals_formed": "C=CCCO[CH]OC + hydrogen atom ([H])", "enthalpy_of_homolysis_kcal_per_mol": 97.2}
{"bond": "C-H", "radicals_formed": "[CH2]OCOCCC=C + hydrogen atom ([H])", "enthalpy_of_homolysis_kcal_per_mol": 97.2}
{"bond": "C-H", "radicals_formed": "C=CC[CH]OCOC + hydrogen atom ([H])", "enthalpy_of_homolysis_kcal_per_mol": 96.3}
{"bond": "C-O", "radicals_formed": "C=CCC[O] + [CH2]OC", "enthalpy_of_homolysis_kcal_per_mol": 88.9}
{"bond": "C-O", "radicals_formed": "[CH2]OCCC=C + methoxy radical (C[O])", "enthalpy_of_homolysis_kcal_per_mol": 88.8}
{"bond": "C-H", "radicals_formed": "C=C[CH]COCOC + hydrogen atom ([H])", "enthalpy_of_homolysis_kcal_per_mol": 86.4}
{"bond": "C-O", "radicals_formed": "[CH2]CC=C + COC[O]", "enthalpy_of_homolysis_kcal_per_mol": 85.6}
{"bond": "C-O", "radicals_formed": "C=CCCOC[O] + methyl radical ([CH3])", "enthalpy_of_homolysis_kcal_per_mol": 83.2}
{"bond": "C-C", "radicals_formed": "allyl radical ([CH2]C=C) + [CH2]OCOC", "enthalpy_of_homolysis_kcal_per_mol": 72.8}

**CC(C)(C)c1cccc(C=CCN)c1**

{"bond": "C-C", "radicals_formed": "CC(C)(C)c1c[c]ccc1 + [CH]=CCN", "enthalpy_of_homolysis_kcal_per_mol": 116.5}
{"bond": "C-H", "radicals_formed": "CC(C)(C)c1cc[c]c(C=CCN)c1 + hydrogen atom ([H])", "enthalpy_of_homolysis_kcal_per_mol": 112.5}
{"bond": "C-H", "radicals_formed": "CC(C)(C)c1c[c]cc(C=CCN)c1 + hydrogen atom ([H])", "enthalpy_of_homolysis_kcal_per_mol": 112.2}
{"bond": "C-H", "radicals_formed": "CC(C)(C)c1[c]ccc(C=CCN)c1 + hydrogen atom ([H])", "enthalpy_of_homolysis_kcal_per_mol": 111.6}
{"bond": "C-H", "radicals_formed": "CC(C)(C)c1[c]c(C=CCN)ccc1 + hydrogen atom ([H])", "enthalpy_of_homolysis_kcal_per_mol": 111.5}
{"bond": "C-H", "radicals_formed": "CC(C)(C)c1cccc(C=[C]CN)c1 + hydrogen atom ([H])", "enthalpy_of_homolysis_kcal_per_mol": 107.9}
{"bond": "C-H", "radicals_formed": "CC(C)(C)c1cccc([C]=CCN)c1 + hydrogen atom ([H])", "enthalpy_of_homolysis_kcal_per_mol": 103.8}
{"bond": "C-H", "radicals_formed": "[CH2]C(C)(C)c1cccc(C=CCN)c1 + hydrogen atom ([H])", "enthalpy_of_homolysis_kcal_per_mol": 102.2}
{"bond": "N-H", "radicals_formed": "CC(C)(C)c1cccc(C=CC[NH])c1 + hydrogen atom ([H])", "enthalpy_of_homolysis_kcal_per_mol": 100.4}
{"bond": "C-C", "radicals_formed": "tert-butyl radical (C[C](C)C) + NCC=Cc1c[c]ccc1", "enthalpy_of_homolysis_kcal_per_mol": 98.3}
{"bond": "C-C", "radicals_formed": "[CH]=Cc1cccc(C(C)(C)C)c1 + [CH2]N", "enthalpy_of_homolysis_kcal_per_mol": 94.6}
{"bond": "C-C", "radicals_formed": "methyl radical ([CH3]) + C[C](C)c1cccc(C=CCN)c1", "enthalpy_of_homolysis_kcal_per_mol": 75.9}
{"bond": "C-H", "radicals_formed": "CC(C)(C)c1cccc(C=C[CH]N)c1 + hydrogen atom ([H])", "enthalpy_of_homolysis_kcal_per_mol": 73.3}
{"bond": "C-N", "radicals_formed": "[CH2]C=Cc1cccc(C(C)(C)C)c1 + amino radical ([NH2])", "enthalpy_of_homolysis_kcal_per_mol": 66.4}

**CC(=O)NC1CCC(S(C)(=O)=O)CC1**

{"bond": "N-H", "radicals_formed": "CC(=O)[N]C1CCC(S(C)(=O)=O)CC1 + hydrogen atom ([H])", "enthalpy_of_homolysis_kcal_per_mol": 107.4}
{"bond": "C-H", "radicals_formed": "[CH2]S(=O)(=O)C1CCC(NC(C)=O)CC1 + hydrogen atom ([H])", "enthalpy_of_homolysis_kcal_per_mol": 104.4}
{"bond": "C-H", "radicals_formed": "CC(=O)NC1[CH]CC(S(C)(=O)=O)CC1 + hydrogen atom ([H])", "enthalpy_of_homolysis_kcal_per_mol": 99.9}
{"bond": "C-H", "radicals_formed": "CC(=O)NC1C[CH]C(S(C)(=O)=O)CC1 + hydrogen atom ([H])", "enthalpy_of_homolysis_kcal_per_mol": 98.8}
{"bond": "C-H", "radicals_formed": "[CH2]C(=O)NC1CCC(S(C)(=O)=O)CC1 + hydrogen atom ([H])", "enthalpy_of_homolysis_kcal_per_mol": 98.5}
{"bond": "C-H", "radicals_formed": "CC(=O)NC1CC[C](S(C)(=O)=O)CC1 + hydrogen atom ([H])", "enthalpy_of_homolysis_kcal_per_mol": 97.3}
{"bond": "C-N", "radicals_formed": "acetyl radical (C[C]=O) + CS(=O)(=O)C1CCC([NH])CC1", "enthalpy_of_homolysis_kcal_per_mol": 96.9}
{"bond": "C-N", "radicals_formed": "CC([NH])=O + CS(=O)(=O)C1CC[CH]CC1", "enthalpy_of_homolysis_kcal_per_mol": 96.4}
{"bond": "C-H", "radicals_formed": "CC(=O)N[C]1CCC(S(C)(=O)=O)CC1 + hydrogen atom ([H])", "enthalpy_of_homolysis_kcal_per_mol": 95.2}
{"bond": "C-C", "radicals_formed": "methyl radical ([CH3]) + CS(=O)(=O)C1CCC(N[C]=O)CC1", "enthalpy_of_homolysis_kcal_per_mol": 88.4}
{"bond": "C-S", "radicals_formed": "CC(=O)NC1CC[CH]CC1 + C[S](=O)=O", "enthalpy_of_homolysis_kcal_per_mol": 72.0}
{"bond": "C-S", "radicals_formed": "CC(=O)NC1CCC([S](=O)=O)CC1 + methyl radical ([CH3])", "enthalpy_of_homolysis_kcal_per_mol": 71.2}